# Interaction energies, calculated (isolated molecules, molecules kept rigid in the shapes that they have in contact, zero with the same shapes far apart, from a machine-learned potential, ±0.004 eV)

## C and c1ccccc1, C···C

distance (Å),interaction energy (eV)
3.51,-0.028
3.71,-0.055
3.91,-0.061
4.11,-0.057
4.31,-0.050
4.61,-0.038
4.91,-0.028
5.41,-0.016
5.91,-0.010
6.91,-0.004
7.91,-0.002
9.91,0.000

## CO[SiH2]C(C)C and CC(N)=O, O···H

distance (Å),interaction energy (eV)
1.57,-0.116
1.77,-0.265
1.97,-0.297
2.17,-0.279
2.37,-0.244
2.67,-0.188
2.97,-0.141
3.47,-0.087
3.97,-0.055
4.97,-0.025
5.97,-0.013
7.97,-0.005

## CC#COC and C, C···C

distance (Å),interaction energy (eV)
3.30,-0.022
3.50,-0.053
3.70,-0.060
3.90,-0.056
4.10,-0.048
4.40,-0.036
4.70,-0.026
5.20,-0.015
5.70,-0.008
6.70,-0.003
7.70,-0.002
9.70,0.000